**Conformers of CSC(=O)Cc1ccc(N)cc1 (calculated, isolated molecules, atoms numbered as in the SMILES, hydrogens last, from a machine-learned potential, ±0.1 kcal/mol)**

conformer: shape | ΔE (kcal/mol)
- 1: C1-S2-C3-O4 0°; S2-C3-C5-C6 2°; C3-C5-C6-C7 -89°; C8-C9-N10-H20 27° | 0.00
- 2: C1-S2-C3-O4 3°; S2-C3-C5-C6 96°; C3-C5-C6-C7 71°; C8-C9-N10-H20 -156° | 0.06
- 3: C1-S2-C3-O4 2°; S2-C3-C5-C6 102°; C3-C5-C6-C7 -102°; C8-C9-N10-H20 27° | 0.07
- 4: C1-S2-C3-O4 -3°; S2-C3-C5-C6 -100°; C3-C5-C6-C7 105°; C8-C9-N10-H20 27° | 0.11
- 5: C1-S2-C3-O4 2°; S2-C3-C5-C6 93°; C3-C5-C6-C7 -108°; C8-C9-N10-H20 -156° | 0.11